**Isomers, calculated (gas phase, 298.15 K)**

**C8H15NOS (±0.2 kcal/mol)**

isomer,ΔH relative to the lowest isomer listed (kcal/mol)
CS[C@@H]1CC[C@@H](C(C)=O)NC1,0.0
CS[C@@H]1CC[C@H](C(C)=O)NC1,0.4

**C10H12ClNO2 (±0.6 kcal/mol)**

isomer,ΔH relative to the lowest isomer listed (kcal/mol)
COC(=O)[C@@H](Cl)Cc1ccc(N)cc1,0.0
CC(=O)NC[C@@H](Cl)Oc1ccccc1,1.7
COc1ccc([C@@H](CCCl)N=O)cc1,67.9
COc1ccc(C[C@@H](CCl)N=O)cc1,68.4
COCC[C@@H](N=O)c1ccc(Cl)cc1,71.4

**C11H13NO2 (±0.2 kcal/mol)**

isomer,ΔH relative to the lowest isomer listed (kcal/mol)
NC(=O)C/C=C\c1cccc(CO)c1,0.0
NC(=O)C/C=C/c1cccc(CO)c1,1.3

**C12H12 (±0.5 kcal/mol)**

isomer,ΔH relative to the lowest isomer listed (kcal/mol)
C#C/C=C\CCc1ccccc1,0.0
CC#Cc1ccc(C2CC2)cc1,1.6
C#CC/C=C/Cc1ccccc1,2.6
CC#C[C@@H]1C[C@H]1c1ccccc1,4.4

**C10H20NP (±0.2 kcal/mol)**

isomer,ΔH relative to the lowest isomer listed (kcal/mol)
CP(C)[C@@H]1CC[C@@H]2CCC[C@@H]2N1,0.0
CP(C)[C@@H]1CC[C@H]2CCC[C@@H]2N1,0.9
CP(C)[C@@H]1CC[C@H]2CCC[C@H]2N1,1.3
CP(C)[C@@H]1CC[C@@H]2CCC[C@H]2N1,2.2

**C7H11NO2 (±0.2 kcal/mol)**

isomer,ΔH relative to the lowest isomer listed (kcal/mol)
C=C/C=N/OC(=O)CCC,0.0
C=C/C=N\OC(=O)CCC,0.9